Computed positions (Å) and forces (eV/Å, ±0.009), one bond to hydrogen stretched or pressed. Atoms in the order of the SMILES, hydrogens last

| molecule | bond | relaxed length (Å) | length (Å) | force on H, away from its neighbour (eV/Å) | energy above the relaxed shape (eV) |
| --- | --- | --- | --- | --- | --- |
| N#Cc1ccc(C(=O)CC(=O)CN)cc1 | C9–H18 | 1.088 | 1.414 | -4.560 | 1.006 |
| CC#Cc1cc(C2CCC2)n[nH]1 | C10–H23 | 1.090 | 1.003 | 3.707 | 0.149 |
| O=C[C@H](O)[C@@H](O)Cc1ccc(Cl)cc1 | C7–H21 | 1.090 | 1.308 | -3.913 | 0.523 |
| CC(=O)O/N=C/C=C\c1ccc(N)cc1 | C10–H22 | 1.082 | 1.298 | -4.139 | 0.546 |
| O=C(O)C[C@H]1N[C@H]1[C@@H]1CO1 | C4–H13 | 1.090 | 1.001 | 3.747 | 0.151 |
| O=C(O)/C=N\C(=O)Cc1ccc([N+](=O)[O-])cc1 | C8–H20 | 1.093 | 1.421 | -4.416 | 0.985 |

N#Cc1ccc(C(=O)CC(=O)CN)cc1:

atom x y z Fx Fy Fz
N1 -0.737 5.783 1.473 -0.006 0.005 -0.001
C2 -0.478 4.663 1.329 0.002 0.002 -0.002
C3 -0.153 3.277 1.153 0.012 -0.027 -0.005
C4 0.002 2.455 2.274 -0.005 0.009 0.018
C5 0.317 1.119 2.100 -0.003 0.009 0.024
C6 0.494 0.599 0.817 0.008 -0.026 -0.063
C7 0.825 -0.852 0.695 0.194 -0.367 0.052
O8 0.711 -1.601 1.643 -0.061 0.073 0.070
C9 1.281 -1.396 -0.651 2.087 -2.945 0.730
C10 0.061 -1.804 -1.468 0.148 -0.366 0.086
O11 -0.444 -1.054 -2.271 0.058 0.093 0.010
C12 -0.473 -3.197 -1.200 -0.013 -0.027 -0.017
N13 -1.722 -3.530 -1.842 0.004 0.025 -0.021
C14 0.339 1.422 -0.299 -0.007 0.019 -0.002
C15 0.008 2.760 -0.132 0.001 0.033 0.003
H16 -0.128 2.868 3.263 0.004 -0.005 -0.020
H17 0.432 0.460 2.949 -0.001 0.000 -0.005
H18 2.077 -2.532 -0.375 -2.555 3.668 -0.901
H19 1.850 -0.659 -1.212 0.168 -0.180 0.019
H20 0.310 -3.894 -1.519 -0.019 0.025 0.004
H21 -0.550 -3.326 -0.118 0.005 0.003 0.005
H22 -2.471 -2.982 -1.441 -0.013 0.003 0.007
H23 -1.682 -3.264 -2.818 -0.005 -0.017 0.014
H24 0.439 1.020 -1.296 -0.002 0.004 -0.010
H25 -0.124 3.404 -0.989 -0.003 -0.011 0.006

CC#Cc1cc(C2CCC2)n[nH]1:

atom x y z Fx Fy Fz
C1 3.992 -3.163 -1.941 0.004 0.023 0.017
C2 2.794 -2.393 -1.626 0.036 -0.029 -0.015
C3 1.805 -1.753 -1.359 -0.034 0.026 0.009
C4 0.640 -1.005 -1.056 0.031 -0.027 -0.004
C5 0.332 -0.158 -0.009 -0.037 0.004 -0.019
C6 -0.984 0.283 -0.267 0.011 -0.022 -0.005
C7 -1.817 1.209 0.537 -0.088 0.046 -0.057
C8 -1.243 2.592 0.938 -0.004 -0.003 0.017
C9 -1.975 2.454 2.289 -0.053 0.017 -0.029
C10 -2.022 0.930 2.047 -2.851 1.569 -1.336
N11 -1.456 -0.253 -1.393 -0.001 -0.008 -0.004
N12 -0.460 -1.026 -1.851 -0.005 0.033 0.041
H13 4.536 -2.710 -2.768 -0.003 -0.002 0.001
H14 4.655 -3.204 -1.079 -0.012 -0.002 -0.011
H15 3.732 -4.183 -2.219 -0.002 -0.008 -0.001
H16 0.974 0.096 0.815 0.023 0.002 0.018
H17 -2.780 1.331 0.042 0.027 0.003 0.003
H18 -0.162 2.531 1.069 0.002 0.002 -0.003
H19 -1.479 3.440 0.299 0.005 -0.004 -0.002
H20 -2.972 2.890 2.243 0.007 0.014 0.001
H21 -1.470 2.814 3.182 0.003 -0.006 0.007
H22 -2.914 0.381 2.341 -0.049 0.039 -0.031
H23 -1.214 0.478 2.432 2.993 -1.661 1.422
H24 -0.577 -1.544 -2.701 -0.005 -0.009 -0.021

O=C[C@H](O)[C@@H](O)Cc1ccc(Cl)cc1:

atom x y z Fx Fy Fz
O1 3.552 -2.226 -0.485 0.015 0.004 0.009
C2 2.535 -1.751 -0.929 -0.024 -0.023 -0.019
C3 1.526 -1.080 -0.032 -0.008 0.032 0.032
O4 1.906 -1.233 1.313 0.006 0.007 0.013
C5 0.145 -1.693 -0.240 -0.275 -0.130 -0.049
O6 0.198 -3.081 0.020 0.064 0.017 0.009
C7 -0.919 -1.012 0.623 -2.833 -1.592 -0.558
C8 -1.082 0.447 0.303 -0.163 -0.109 -0.030
C9 -1.868 0.856 -0.774 -0.003 0.032 -0.057
C10 -1.991 2.200 -1.106 -0.020 -0.040 -0.016
C11 -1.318 3.146 -0.345 0.022 0.048 0.007
Cl12 -1.469 4.824 -0.746 0.001 -0.009 0.004
C13 -0.529 2.769 0.733 -0.009 0.004 -0.010
C14 -0.416 1.420 1.048 0.006 -0.053 0.033
H15 2.303 -1.780 -2.004 -0.001 0.010 0.005
H16 1.492 -0.019 -0.311 0.005 -0.001 -0.001
H17 2.800 -1.603 1.293 0.001 -0.002 0.004
H18 -0.126 -1.590 -1.294 0.020 0.004 0.014
H19 0.573 -3.180 0.902 -0.015 -0.009 -0.023
H20 -0.637 -1.137 1.669 -0.172 -0.094 -0.009
H21 -2.041 -1.655 0.430 3.365 1.905 0.603
H22 -2.400 0.117 -1.360 0.007 0.004 0.030
H23 -2.605 2.515 -1.937 0.014 -0.004 0.017
H24 -0.016 3.521 1.314 -0.002 -0.009 -0.003
H25 0.201 1.117 1.885 0.001 0.007 -0.001

CC(=O)O/N=C/C=C\c1ccc(N)cc1:

atom x y z Fx Fy Fz
C1 2.941 4.190 1.609 0.029 -0.015 -0.021
C2 3.408 2.767 1.549 -0.014 0.019 0.014
O3 4.526 2.395 1.758 -0.001 -0.007 -0.006
O4 2.484 1.804 1.229 0.012 -0.013 -0.007
N5 1.187 2.310 0.993 0.011 0.033 0.010
C6 0.415 1.335 0.684 0.011 -0.038 -0.006
C7 -0.986 1.607 0.445 -0.010 0.006 0.008
C8 -1.881 0.710 -0.012 0.005 0.041 -0.003
C9 -1.628 -0.655 -0.477 -0.228 0.095 0.135
C10 -2.584 -1.649 -0.235 -3.070 0.864 1.804
C11 -2.390 -2.956 -0.647 -0.218 0.034 0.125
C12 -1.232 -3.314 -1.342 0.049 0.019 -0.017
N13 -1.061 -4.611 -1.816 -0.031 0.002 0.015
C14 -0.288 -2.323 -1.623 0.013 0.002 -0.013
C15 -0.487 -1.019 -1.200 0.020 -0.031 -0.022
H16 3.796 4.802 1.873 -0.007 -0.003 -0.001
H17 2.148 4.298 2.343 -0.016 0.004 0.012
H18 2.532 4.493 0.649 -0.003 0.006 0.005
H19 0.802 0.322 0.640 -0.002 0.003 0.004
H20 -1.322 2.600 0.709 0.002 0.000 -0.005
H21 -2.919 1.023 -0.033 0.012 -0.022 -0.003
H22 -3.669 -1.340 0.406 3.464 -0.978 -2.044
H23 -3.143 -3.705 -0.441 0.005 -0.013 -0.004
H24 -1.566 -5.317 -1.308 0.001 0.001 -0.002
H25 -0.106 -4.878 -1.981 0.012 0.002 0.000
H26 0.597 -2.574 -2.194 -0.011 -0.004 0.005
H27 0.242 -0.266 -1.468 -0.036 -0.010 0.016

O=C(O)C[C@H]1N[C@H]1[C@@H]1CO1:

atom x y z Fx Fy Fz
O1 -1.023 1.669 1.565 -0.038 0.008 0.036
C2 0.047 1.863 1.050 -0.010 -0.083 0.016
O3 1.002 2.623 1.621 0.013 0.006 -0.019
C4 0.505 1.301 -0.267 -1.345 -2.616 1.948
C5 -0.602 0.607 -1.006 -0.038 -0.036 0.032
N6 -0.187 -0.510 -1.867 -0.007 -0.005 -0.043
C7 -1.015 -0.775 -0.683 0.009 -0.008 0.035
C8 -0.399 -1.551 0.426 0.014 0.005 -0.031
C9 0.953 -2.098 0.329 -0.032 0.014 0.013
O10 -0.189 -2.942 0.166 0.001 0.001 0.000
H11 0.638 2.930 2.461 -0.001 0.005 0.008
H12 1.321 0.607 -0.070 -0.032 -0.053 0.048
H13 0.894 2.045 -0.813 1.445 2.779 -2.056
H14 -1.385 1.257 -1.375 0.007 -0.006 0.001
H15 -0.758 -0.547 -2.702 0.018 0.001 0.018
H16 -2.059 -1.007 -0.853 -0.013 -0.005 -0.009
H17 -0.807 -1.344 1.409 -0.001 -0.002 0.005
H18 1.513 -1.920 -0.578 0.003 -0.003 -0.006
H19 1.518 -2.270 1.237 0.007 -0.004 0.004

O=C(O)/C=N\C(=O)Cc1ccc([N+](=O)[O-])cc1:

atom x y z Fx Fy Fz
O1 -0.272 -2.753 -0.335 0.014 -0.007 0.038
C2 -0.680 -2.360 -1.394 -0.004 -0.006 -0.034
O3 -0.330 -2.863 -2.583 0.004 -0.010 -0.001
C4 -1.640 -1.216 -1.555 0.016 0.007 -0.018
N5 -2.292 -0.729 -0.589 0.009 0.010 0.009
C6 -2.261 -1.270 0.716 -0.203 0.288 0.217
O7 -2.997 -2.165 1.035 0.037 -0.064 -0.022
C8 -1.410 -0.501 1.714 -2.262 2.086 1.710
C9 -0.302 0.325 1.127 -0.232 0.189 0.137
C10 0.985 -0.200 1.011 -0.020 -0.044 0.040
C11 2.010 0.547 0.446 0.001 0.022 -0.016
C12 1.725 1.827 -0.003 -0.009 -0.010 0.009
N13 2.801 2.624 -0.603 -0.012 -0.006 0.000
O14 2.518 3.740 -1.013 0.002 0.014 -0.001
O15 3.914 2.121 -0.660 0.015 -0.008 -0.002
C16 0.458 2.382 0.100 -0.006 -0.010 -0.004
C17 -0.551 1.620 0.670 0.026 0.060 -0.066
H18 0.278 -3.597 -2.419 -0.005 0.016 -0.001
H19 -1.753 -0.796 -2.549 -0.005 -0.012 0.003
H20 -2.314 0.326 2.433 2.788 -2.601 -2.228
H21 -1.029 -1.246 2.409 -0.161 0.144 0.185
H22 1.183 -1.204 1.357 0.008 -0.015 0.009
H23 3.012 0.160 0.352 -0.009 -0.007 0.005
H24 0.282 3.385 -0.257 0.005 -0.017 0.006
H25 -1.545 2.035 0.757 0.003 -0.016 0.025